## Geometry (computed, gas phase, Å, at the energy minimum)

21
C5H10NO4P
H 2.418 0.120 0.828
H 2.084 -1.622 0.640
N 2.904 1.723 -1.723
O -1.751 -0.200 1.332
H 0.388 -0.042 -2.355
H -1.527 1.178 -1.457
C 0.443 1.044 -2.301
P -0.404 -0.346 0.546
H 2.557 -0.969 2.229
O 0.647 -0.549 1.689
C -0.525 1.545 -1.237
H -1.872 -1.834 2.604
O -0.118 1.131 0.069
C 1.819 1.430 -1.994
O -0.397 -1.340 -0.525
C -2.416 -1.394 1.771
H 0.162 1.460 -3.268
H -0.540 2.631 -1.203
H -2.486 -2.106 0.951
C 2.018 -0.770 1.311
H -3.405 -1.092 2.094

Structure: COP(=O)(OC)OCCC#N